Bonds broken and formed, calculated (isolated molecules, 298.15 K, bond dissociation enthalpies in kcal/mol, machine-learned potential, ±0.4 kcal/mol):

O=CC=CCS + ClCl (chlorine) -> SCC=CCl + O=CCl; broken C-C in O=CC=CCS 97.8, Cl-Cl in ClCl (chlorine) 57.8; formed C-Cl in SCC=CCl 95.4, C-Cl in O=CCl 82.9; ΔH 155.6 - 178.3 = -22.7 kcal/mol

OC=CCS + C (methane) -> CC(=CO)CS + [H][H] (hydrogen); broken C-H in OC=CCS 110.6, C-H in C (methane) 104.7; formed C-C in CC(=CO)CS 100.3, H-H in [H][H] (hydrogen) 104.1; ΔH 215.3 - 204.4 = 10.9 kcal/mol